**Weakest bonds of unstable molecules (calculated, isolated molecules, 298.15 K, ±0.5 kcal/mol)**

{"molecule": "O=[N+]([O-])N1CCOC(C2CC2)C1", "weakest_bond": "N-N", "bond_dissociation_enthalpy_kcal_per_mol": 47.8}